Bond dissociation enthalpies, computed (gas phase, 298.15 K, machine-learned potential, ±0.019 eV)

CC(C=O)CC(N)=O

| bond | radicals formed | bond dissociation enthalpy (eV) |
| --- | --- | --- |
| C-C | C[CH]C=O + [CH2]C(N)=O | 3.339 |
| C-C | [CH3] + NC(=O)C[CH]C=O | 3.441 |
| C-C | C[CH]CC(N)=O + [CH]=O | 3.618 |
| C-H | C[C](C=O)CC(N)=O + [H] | 3.683 |
| C-C | [CH2]C(C)C=O + N[C]=O | 3.857 |
| C-H | CC([C]=O)CC(N)=O + [H] | 3.920 |
| C-H | CC([CH]C(N)=O)C=O + [H] | 4.132 |
| C-N | CC(C=O)C[C]=O + [NH2] | 4.335 |
| C-H | [CH2]C(C=O)CC(N)=O + [H] | 4.415 |
| N-H | CC(C=O)CC([NH])=O + [H] | 4.899 |

CC(C=O)CCC#N

| bond | radicals formed | bond dissociation enthalpy (eV) |
| --- | --- | --- |
| C-C | C[CH]C=O + [CH2]CC#N | 3.498 |
| C-C | [CH3] + N#CCC[CH]C=O | 3.526 |
| C-C | C[CH]CCC#N + [CH]=O | 3.595 |
| C-C | [CH2]C(C)C=O + [CH2]C#N | 3.654 |
| C-H | C[C](C=O)CCC#N + [H] | 3.764 |
| C-H | CC([C]=O)CCC#N + [H] | 3.905 |
| C-H | CC(C=O)C[CH]C#N + [H] | 4.051 |
| C-H | CC([CH]CC#N)C=O + [H] | 4.372 |
| C-H | [CH2]C(C=O)CCC#N + [H] | 4.418 |
| C-C | [CH2]CC(C)C=O + [C]#N | 5.303 |

CC(C=O)CCC(=O)O

| bond | radicals formed | bond dissociation enthalpy (eV) |
| --- | --- | --- |
| C-C | C[CH]C=O + [CH2]CC(=O)O | 3.406 |
| C-C | [CH3] + O=C[CH]CCC(=O)O | 3.441 |
| C-C | C[CH]CCC(=O)O + [CH]=O | 3.555 |
| C-H | C[C](C=O)CCC(=O)O + [H] | 3.701 |
| C-C | [CH2]C(C)C=O + [CH2]C(=O)O | 3.735 |
| C-H | CC([C]=O)CCC(=O)O + [H] | 3.842 |
| C-H | CC(C=O)C[CH]C(=O)O + [H] | 4.042 |
| C-C | [CH2]CC(C)C=O + O=[C]O | 4.047 |
| C-H | CC([CH]CC(=O)O)C=O + [H] | 4.280 |
| C-H | [CH2]C(C=O)CCC(=O)O + [H] | 4.411 |
| C-O | CC(C=O)CC[C]=O + [OH] | 4.717 |
| O-H | CC(C=O)CCC([O])=O + [H] | 4.727 |

CC(C=O)CF

| bond | radicals formed | bond dissociation enthalpy (eV) |
| --- | --- | --- |
| C-C | C[CH]C=O + [CH2]F | 3.484 |
| C-C | [CH3] + O=C[CH]CF | 3.544 |
| C-C | C[CH]CF + [CH]=O | 3.547 |
| C-H | C[C](C=O)CF + [H] | 3.844 |
| C-H | CC([C]=O)CF + [H] | 3.890 |
| C-H | CC([CH]F)C=O + [H] | 4.317 |
| C-H | [CH2]C(C=O)CF + [H] | 4.434 |
| C-F | [CH2]C(C)C=O + [F] | 4.874 |

CC(C=O)P(C)C

| bond | radicals formed | bond dissociation enthalpy (eV) |
| --- | --- | --- |
| C-P | C[CH]C=O + C[P]C | 2.696 |
| C-P | C[P]C(C)C=O + [CH3] | 3.199 |
| C-C | [CH3] + CP(C)[CH]C=O | 3.299 |
| C-C | C[CH]P(C)C + [CH]=O | 3.427 |
| C-H | C[C](C=O)P(C)C + [H] | 3.721 |
| C-H | CC([C]=O)P(C)C + [H] | 3.838 |
| C-H | [CH2]P(C)C(C)C=O + [H] | 4.167 |
| C-H | [CH2]C(C=O)P(C)C + [H] | 4.312 |

CC(C=O)[N+](=O)[O-]

| bond | radicals formed | bond dissociation enthalpy (eV) |
| --- | --- | --- |
| C-N | C[CH]C=O + O=[N+][O-] | 2.081 |
| C-C | C[CH][N+](=O)[O-] + [CH]=O | 3.277 |
| C-C | [CH3] + O=C[CH][N+](=O)[O-] | 3.718 |
| C-H | C[C](C=O)[N+](=O)[O-] + [H] | 3.841 |
| C-H | CC([C]=O)[N+](=O)[O-] + [H] | 3.926 |
| C-H | [CH2]C(C=O)[N+](=O)[O-] + [H] | 4.455 |

CC(N)C=O

| bond | radicals formed | bond dissociation enthalpy (eV) |
| --- | --- | --- |
| C-C | [CH3] + N[CH]C=O | 2.835 |
| C-H | C[C](N)C=O + [H] | 3.143 |
| C-N | C[CH]C=O + [NH2] | 3.318 |
| C-C | C[CH]N + [CH]=O | 3.322 |
| C-H | CC(N)[C]=O + [H] | 3.847 |
| N-H | CC([NH])C=O + [H] | 4.388 |
| C-H | [CH2]C(N)C=O + [H] | 4.433 |

CC(S)C=O

| bond | radicals formed | bond dissociation enthalpy (eV) |
| --- | --- | --- |
| C-S | C[CH]C=O + [SH] | 2.799 |
| C-C | [CH3] + O=C[CH]S | 3.095 |
| C-C | C[CH]S + [CH]=O | 3.359 |
| C-H | C[C](S)C=O + [H] | 3.433 |
| S-H | CC([S])C=O + [H] | 3.810 |
| C-H | CC(S)[C]=O + [H] | 3.930 |
| C-H | [CH2]C(S)C=O + [H] | 4.379 |